## Bonds broken and formed (calculated, isolated molecules, 298.15 K, bond dissociation enthalpies in kcal/mol, machine-learned potential, ±0.5 kcal/mol)

NC(=O)C(=S)Cc1ccccc1 + ClCl (chlorine) -> NC(=O)C(=S)Cc1ccccc1Cl + Cl (hydrogen chloride)
Broken: C-H in NC(=O)C(=S)Cc1ccccc1 112.9, Cl-Cl in ClCl (chlorine) 57.8
Formed: C-Cl in NC(=O)C(=S)Cc1ccccc1Cl 96.6, H-Cl in Cl (hydrogen chloride) 103.0
ΔH = 170.7 - 199.6 = -28.9 kcal/mol

OCc1cnc(F)cn1 + O (water) -> Oc1cnc(F)cn1 + CO (methanol)
Broken: C-C in OCc1cnc(F)cn1 98.4, O-H in O (water) 118.6
Formed: C-O in Oc1cnc(F)cn1 114.5, C-H in CO (methanol) 96.0
ΔH = 217.0 - 210.5 = 6.5 kcal/mol